Conformers, computed (isolated molecules, atoms numbered as in the SMILES, hydrogens last, from a machine-learned potential, ±0.1 kcal/mol)

**CC(C)[C@H]1CC[C@H]1O**

| conformer | shape | ΔE (kcal/mol) |
| --- | --- | --- |
| 1 | C1-C2-C4-C5 65°; C6-C7-O8-H22 -69° | 0.00 |
| 2 | C1-C2-C4-C5 -176°; C6-C7-O8-H22 47° | 0.50 |
| 3 | C1-C2-C4-C5 63°; C6-C7-O8-H22 -71° | 0.92 |
| 4 | C1-C2-C4-C5 -46°; C6-C7-O8-H22 -170° | 1.37 |
| 5 | C1-C2-C4-C5 -46°; C6-C7-O8-H22 -82° | 1.51 |

**CC(C)[C@H]1CC[C@@H]1O**

| conformer | shape | ΔE (kcal/mol) |
| --- | --- | --- |
| 1 | C1-C2-C4-C5 66°; C6-C7-O8-H22 -54° | 0.00 |
| 2 | C1-C2-C4-C5 -53°; C6-C7-O8-H22 -55° | 1.46 |
| 3 | C1-C2-C4-C5 -56°; C6-C7-O8-H22 81° | 1.78 |

**CC(C)[C@H]1CC[C@H]1c1ccc(N)cc1**

| conformer | shape | ΔE (kcal/mol) |
| --- | --- | --- |
| 1 | C1-C2-C4-C5 -177°; C6-C7-C8-C9 -150°; C10-C11-N12-H30 -27° | 0.00 |
| 2 | C1-C2-C4-C5 62°; C6-C7-C8-C9 28°; C10-C11-N12-H30 -156° | 1.05 |
| 3 | C1-C2-C4-C5 -37°; C6-C7-C8-C9 11°; C10-C11-N12-H30 -27° | 2.61 |
| 4 | C1-C2-C4-C5 -52°; C6-C7-C8-C9 -159°; C10-C11-N12-H30 -28° | 2.97 |
| 5 | C1-C2-C4-C5 -179°; C6-C7-C8-C9 -175°; C10-C11-N12-H30 -29° | 3.22 |